Relaxed molecules, calculated positions (Å). Atoms in the order of the SMILES, hydrogens last

NC[C@H]1C[C@H]1/C=C/Oc1ccccc1

Angles: N1–C2–C3 115°, C2–C3–C4 121°, C2–C3–C5 120°, C4–C3–C5 60°, C3–C4–C5 60°, C3–C5–C4 60°, C3–C5–C6 120°, C4–C5–C6 120°, C5–C6–C7 122°, C6–C7–O8 127°, C7–O8–C9 117°, O8–C9–C10 118°, O8–C9–C14 120°, C10–C9–C14 121°, C9–C10–C11 119°, C10–C11–C12 120°, C11–C12–C13 120°, C12–C13–C14 120°, C9–C14–C13 119°

C6=C7 E: C5 and O8 on opposite sides

Positions:
N1 -0.953 2.672 -0.791
C2 -1.295 2.343 0.591
C3 -0.175 2.536 1.583
C4 -0.033 1.623 2.766
C5 0.960 1.535 1.633
C6 0.953 0.359 0.740
C7 2.025 0.003 0.031
O8 2.129 -1.054 -0.833
C9 0.973 -1.759 -1.107
C10 0.859 -3.054 -0.627
C11 -0.271 -3.802 -0.947
C12 -1.277 -3.249 -1.732
C13 -1.150 -1.945 -2.204
C14 -0.023 -1.194 -1.896
H15 -0.752 3.660 -0.871
H16 -0.098 2.188 -1.040
H17 -2.153 2.952 0.880
H18 -1.634 1.307 0.617
H19 0.118 3.567 1.739
H20 0.298 2.035 3.707
H21 -0.745 0.813 2.849
H22 1.939 1.952 1.827
H23 0.040 -0.215 0.653
H24 2.966 0.534 0.086
H25 1.653 -3.461 -0.018
H26 -0.362 -4.815 -0.582
H27 -2.152 -3.833 -1.980
H28 -1.927 -1.512 -2.817
H29 0.089 -0.183 -2.259

C#C[C@H](CCl)c1ccccc1

Angles: C1–C2–C3 178°, C2–C3–C4 108°, C2–C3–C6 112°, C4–C3–C6 112°, C3–C4–Cl5 111°, C3–C6–C7 121°, C3–C6–C11 120°, C7–C6–C11 119°, C6–C7–C8 120°, C7–C8–C9 120°, C8–C9–C10 120°, C9–C10–C11 120°, C6–C11–C10 120°

C3 [C@H]: H13, C4, C6 anticlockwise seen from C2

Positions:
C1 -0.411 3.376 0.277
C2 -0.618 2.215 0.523
C3 -0.840 0.809 0.871
C4 -0.287 0.586 2.282
Cl5 -0.712 -1.032 2.894
C6 -0.222 -0.136 -0.139
C7 1.063 0.087 -0.629
C8 1.639 -0.807 -1.522
C9 0.934 -1.931 -1.938
C10 -0.349 -2.157 -1.455
C11 -0.924 -1.262 -0.558
H12 -0.241 4.398 0.041
H13 -1.917 0.628 0.904
H14 -0.706 1.310 2.974
H15 0.797 0.660 2.284
H16 1.606 0.972 -0.321
H17 2.635 -0.622 -1.899
H18 1.380 -2.624 -2.638
H19 -0.904 -3.028 -1.775
H20 -1.921 -1.443 -0.177

CS/C=C/C=C/C=C/c1ccncc1

Angles: C1–S2–C3 100°, S2–C3–C4 123°, C3–C4–C5 123°, C4–C5–C6 124°, C5–C6–C7 123°, C6–C7–C8 123°, C7–C8–C9 126°, C8–C9–C10 124°, C8–C9–C14 120°, C10–C9–C14 116°, C9–C10–C11 119°, C10–C11–N12 124°, C11–N12–C13 116°, N12–C13–C14 124°, C9–C14–C13 120°

C3=C4 E: S2 and C5 on opposite sides
C5=C6 E: C4 and C7 on opposite sides
C7=C8 E: C6 and C9 on opposite sides

Positions:
C1 -0.472 2.994 6.025
S2 -0.011 1.309 5.590
C3 -0.328 1.342 3.879
C4 0.233 0.484 3.008
C5 -0.112 0.453 1.609
C6 0.424 -0.412 0.721
C7 0.076 -0.432 -0.676
C8 0.616 -1.289 -1.564
C9 0.305 -1.357 -2.989
C10 -0.680 -0.581 -3.608
C11 -0.898 -0.719 -4.970
N12 -0.219 -1.560 -5.760
C13 0.719 -2.299 -5.166
C14 1.012 -2.236 -3.810
H15 -0.379 3.073 7.104
H16 0.190 3.714 5.553
H17 -1.505 3.190 5.745
H18 -1.064 2.064 3.543
H19 0.975 -0.225 3.358
H20 -0.846 1.174 1.262
H21 1.156 -1.137 1.064
H22 -0.659 0.296 -1.003
H23 1.357 -1.998 -1.209
H24 -1.279 0.120 -3.046
H25 -1.660 -0.124 -5.457
H26 1.266 -2.977 -5.809
H27 1.787 -2.867 -3.396

C=C(C)C(=O)CCC(=O)c1ccc([N+](=O)[O-])cc1

Angles: C1–C2–C3 123°, C1–C2–C4 121°, C3–C2–C4 116°, C2–C4–O5 120°, C2–C4–C6 120°, O5–C4–C6 120°, C4–C6–C7 111°, C6–C7–C8 111°, C7–C8–O9 121°, C7–C8–C10 119°, O9–C8–C10 120°, C8–C10–C11 122°, C8–C10–C18 118°, C11–C10–C18 120°, C10–C11–C12 120°, C11–C12–C13 118°, C12–C13–N14 119°, C12–C13–C17 123°, N14–C13–C17 119°, C13–N14–O15 118°, C13–N14–O16 118°, O15–N14–O16 125°, C13–C17–C18 118°, C10–C18–C17 120°

Positions:
C1 3.129 0.921 -3.550
C2 3.158 0.170 -2.443
C3 4.142 -0.937 -2.229
C4 2.196 0.403 -1.330
O5 2.267 -0.270 -0.319
C6 1.150 1.496 -1.452
C7 0.167 1.436 -0.302
C8 -0.701 0.198 -0.383
O9 -0.729 -0.485 -1.385
C10 -1.559 -0.158 0.793
C11 -1.655 0.660 1.918
C12 -2.476 0.303 2.980
C13 -3.188 -0.881 2.891
N14 -4.059 -1.267 4.011
O15 -4.697 -2.302 3.899
O16 -4.092 -0.526 4.983
C17 -3.111 -1.719 1.787
C18 -2.291 -1.346 0.734
H19 3.835 0.751 -4.353
H20 2.411 1.715 -3.688
H21 4.794 -1.043 -3.091
H22 4.746 -0.747 -1.343
H23 3.623 -1.878 -2.056
H24 0.630 1.391 -2.403
H25 1.661 2.460 -1.465
H26 -0.494 2.307 -0.317
H27 0.692 1.442 0.652
H28 -1.095 1.582 1.977
H29 -2.570 0.919 3.860
H30 -3.684 -2.632 1.768
H31 -2.202 -1.964 -0.146

NC(=O)NC(=S)Nc1ccccc1

Angles: N1–C2–O3 122°, N1–C2–N4 114°, O3–C2–N4 124°, C2–N4–C5 129°, N4–C5–S6 116°, N4–C5–N7 114°, S6–C5–N7 130°, C5–N7–C8 131°, N7–C8–C9 115°, N7–C8–C13 125°, C9–C8–C13 120°, C8–C9–C10 120°, C9–C10–C11 120°, C10–C11–C12 119°, C11–C12–C13 121°, C8–C13–C12 119°

Positions:
N1 2.316 2.183 3.196
C2 1.655 1.632 2.138
O3 1.522 2.221 1.076
N4 1.131 0.383 2.397
C5 0.373 -0.450 1.562
S6 -0.098 -1.903 2.204
N7 0.148 0.068 0.350
C8 -0.546 -0.438 -0.768
C9 -0.455 0.346 -1.923
C10 -1.103 -0.038 -3.084
C11 -1.853 -1.210 -3.110
C12 -1.944 -1.983 -1.962
C13 -1.297 -1.610 -0.785
H14 2.834 3.016 2.984
H15 2.659 1.607 3.942
H16 1.247 -0.022 3.312
H17 0.566 0.989 0.220
H18 0.130 1.257 -1.901
H19 -1.022 0.579 -3.968
H20 -2.360 -1.513 -4.014
H21 -2.524 -2.894 -1.967
H22 -1.375 -2.218 0.099

C=CC/C=C\C=C\C1CC1

Angles: C1–C2–C3 125°, C2–C3–C4 114°, C3–C4–C5 126°, C4–C5–C6 126°, C5–C6–C7 123°, C6–C7–C8 126°, C7–C8–C9 120°, C7–C8–C10 122°, C9–C8–C10 60°, C8–C9–C10 60°, C8–C10–C9 60°

C4=C5 Z: C3 and C6 on the same side
C6=C7 E: C5 and C8 on opposite sides

Positions:
C1 -2.327 1.438 2.334
C2 -1.613 0.464 2.897
C3 -0.149 0.206 2.657
C4 0.546 1.295 1.901
C5 0.981 1.233 0.632
C6 0.859 0.094 -0.263
C7 1.335 0.105 -1.517
C8 1.221 -1.002 -2.490
C9 0.041 -1.048 -3.431
C10 0.185 -2.075 -2.343
H11 -3.378 1.553 2.553
H12 -1.879 2.135 1.640
H13 -2.102 -0.219 3.583
H14 0.338 0.084 3.628
H15 -0.040 -0.754 2.152
H16 0.688 2.225 2.440
H17 1.471 2.108 0.218
H18 0.361 -0.795 0.102
H19 1.844 0.998 -1.869
H20 2.160 -1.310 -2.934
H21 -0.718 -0.291 -3.296
H22 0.216 -1.353 -4.451
H23 -0.498 -2.010 -1.511
H24 0.458 -3.080 -2.627

Nc1ccc(-c2ccc([C@H]3CO3)o2)cc1

Angles: N1–C2–C3 121°, N1–C2–C15 121°, C3–C2–C15 119°, C2–C3–C4 121°, C3–C4–C5 121°, C4–C5–C6 121°, C4–C5–C14 118°, C6–C5–C14 121°, C5–C6–C7 134°, C5–C6–O13 117°, C7–C6–O13 110°, C6–C7–C8 107°, C7–C8–C9 106°, C8–C9–C10 133°, C8–C9–O13 111°, C10–C9–O13 116°, C9–C10–C11 121°, C9–C10–O12 115°, C11–C10–O12 59°, C10–C11–O12 59°, C10–O12–C11 62°, C6–O13–C9 107°, C5–C14–C15 121°, C2–C15–C14 121°

Positions:
N1 -5.077 0.375 0.138
C2 -3.703 0.161 0.003
C3 -3.196 -1.132 -0.147
C4 -1.832 -1.350 -0.224
C5 -0.927 -0.287 -0.155
C6 0.505 -0.525 -0.255
C7 1.255 -1.618 -0.565
C8 2.624 -1.209 -0.507
C9 2.607 0.102 -0.164
C10 3.665 1.089 0.086
C11 4.690 0.859 1.113
O12 4.977 0.669 -0.275
O13 1.327 0.539 -0.009
C14 -1.437 1.004 0.002
C15 -2.804 1.225 0.081
H16 -5.650 -0.327 -0.298
H17 -5.377 1.300 -0.117
H18 -3.879 -1.971 -0.194
H19 -1.464 -2.361 -0.334
H20 0.882 -2.593 -0.826
H21 3.504 -1.795 -0.705
H22 3.419 2.112 -0.174
H23 4.638 -0.050 1.695
H24 5.188 1.706 1.569
H25 -0.756 1.840 0.057
H26 -3.178 2.233 0.205